Bond dissociation enthalpies (computed, isolated molecules, 298.15 K, some bonds left out, ±1.8 kJ/mol)

O=C1CC(Br)CN1:

bond	radicals formed	bond dissociation enthalpy (kJ/mol)
C-Br	O=C1C[CH]CN1 + bromine atom, [Br]	284
C-H	O=C1CC(Br)[CH]N1 + hydrogen atom, [H]	371
C-H	O=C1[CH]C(Br)CN1 + hydrogen atom, [H]	395
C-H	O=C1C[C](Br)CN1 + hydrogen atom, [H]	405
N-H	O=C1CC(Br)C[N]1 + hydrogen atom, [H]	453

CC(CO)ON=O:

bond	radicals formed	bond dissociation enthalpy (kJ/mol)
N-O	CC([O])CO + [N]=O	174
C-O	C[CH]CO + [O]N=O	261
C-H	CC([CH]O)ON=O + hydrogen atom, [H]	401
C-O	[CH2]C(C)ON=O + hydroxyl radical, [OH]	401
C-H	[CH2]C(CO)ON=O + hydrogen atom, [H]	430
O-H	CC(C[O])ON=O + hydrogen atom, [H]	446

CC(C)(CO)CC#N:

bond	radicals formed	bond dissociation enthalpy (kJ/mol)
C-C	C[C](C)CO + [CH2]C#N	348
C-C	C[C](C)CC#N + [CH2]O	361
C-C	methyl radical, [CH3] + C[C](CO)CC#N	377
C-H	CC(C)([CH]C#N)CO + hydrogen atom, [H]	395
C-H	CC(C)([CH]O)CC#N + hydrogen atom, [H]	401
C-O	[CH2]C(C)(C)CC#N + hydroxyl radical, [OH]	402
C-H	[CH2]C(C)(CO)CC#N + hydrogen atom, [H]	430
O-H	CC(C)(C[O])CC#N + hydrogen atom, [H]	441
C-C	[CH2]C(C)(C)CO + [C]#N	515

Nc1ccc(O)s1:

bond	radicals formed	bond dissociation enthalpy (kJ/mol)
O-H	Nc1ccc([O])s1 + hydrogen atom, [H]	261
N-H	[NH]c1ccc(O)s1 + hydrogen atom, [H]	323
C-N	amino radical, [NH2] + Oc1cc[c]s1	435
C-O	Nc1cc[c]s1 + hydroxyl radical, [OH]	458
C-H	Nc1[c]cc(O)s1 + hydrogen atom, [H]	483
C-H	Nc1c[c]c(O)s1 + hydrogen atom, [H]	485

vinyl acetate, C=COC(C)=O:

bond	radicals formed	bond dissociation enthalpy (kJ/mol)
C-O	C=C[O] + acetyl radical, C[C]=O	319
C-C	C=CO[C]=O + methyl radical, [CH3]	396
C-H	[CH2]C(=O)OC=C + hydrogen atom, [H]	411
C-O	vinyl radical, [CH]=C + CC([O])=O	419
C-H	C=[C]OC(C)=O + hydrogen atom, [H]	472
C-H	[CH]=COC(C)=O + hydrogen atom, [H]	477

C#CCC(O)CC(C)C:

bond	radicals formed	bond dissociation enthalpy (kJ/mol)
C-C	C#C[CH2] + CC(C)C[CH]O	322
C-C	C#CC[CH]O + [CH2]C(C)C	367
C-C	C#CCC(O)C[CH]C + methyl radical, [CH3]	369
C-C	C#CCC([CH2])O + isopropyl radical, C[CH]C	371
C-H	C#C[CH]C(O)CC(C)C + hydrogen atom, [H]	380
C-H	C#CC[C](O)CC(C)C + hydrogen atom, [H]	395
C-H	C#CCC(O)C[C](C)C + hydrogen atom, [H]	404
C-O	C#CC[CH]CC(C)C + hydroxyl radical, [OH]	409
C-H	C#CCC(O)[CH]C(C)C + hydrogen atom, [H]	420
C-H	C#CCC(O)CC([CH2])C + hydrogen atom, [H]	428
O-H	C#CCC([O])CC(C)C + hydrogen atom, [H]	448
C-C	[C]#C + [CH2]C(O)CC(C)C	532
C-H	[C]#CCC(O)CC(C)C + hydrogen atom, [H]	556

Clc1csc(Cl)n1:

bond	radicals formed	bond dissociation enthalpy (kJ/mol)
C-Cl	Clc1cs[c]n1 + chlorine atom, [Cl]	391
C-Cl	chlorine atom, [Cl] + Clc1n[c]cs1	404
C-H	Clc1[c]sc(Cl)n1 + hydrogen atom, [H]	502

N#CC1CCN(Br)C1:

bond	radicals formed	bond dissociation enthalpy (kJ/mol)
Br-N	N#CC1CC[N]C1 + bromine atom, [Br]	187
C-H	N#C[C]1CCN(Br)C1 + hydrogen atom, [H]	376
C-H	N#CC1[CH]CN(Br)C1 + hydrogen atom, [H]	416
C-C	[C]#N + BrN1C[CH]CC1	492